## Geometry (calculated, isolated molecules, Å, at the energy minimum)

21
C6H12O3
O -0.0961 2.0434 0.3792
H 2.4794 -2.9693 0.5908
H 2.2781 -2.2307 -0.9901
O 1.8634 0.0573 1.0220
H 0.6610 1.6107 0.7919
C -0.7088 -0.7254 1.2218
C -1.4660 0.0506 0.1673
C -0.6469 1.1221 -0.5455
C -1.5107 1.9105 -1.5057
H -0.2636 -0.0628 1.9601
H -1.3646 -1.4327 1.7223
H -2.2929 2.4295 -0.9521
O 0.3280 -1.5455 0.6388
H 3.5426 -1.6221 0.1036
C 1.5682 -1.0458 0.6232
H -1.8767 -0.6460 -0.5667
H 0.1616 0.6395 -1.1075
C 2.5402 -2.0297 0.0468
H -0.9118 2.6524 -2.0288
H -1.9783 1.2533 -2.2380
H -2.3061 0.5406 0.6666

Structure: CC(=O)OCC[C@@H](C)O

20
C4H9BN3O2P
H 0.2877 1.7067 -1.5436
O 3.1765 0.4305 -1.8763
N 0.1499 -1.4528 1.1682
H 3.0879 -1.7928 0.0162
N 0.1994 -0.4266 0.2858
H -1.5937 0.1924 2.3916
H 3.4219 1.0828 -2.5355
H -2.2786 -1.1105 -1.2167
H -3.4235 -0.0945 -0.3341
H -0.7559 1.7423 2.1399
N 1.2916 -2.0710 1.1277
O 1.1734 1.6517 -1.9240
C -1.5325 1.0792 1.7641
P -1.1703 0.6267 0.0389
B 1.9089 0.6253 -1.4254
C -2.4671 -0.6133 -0.2672
C 1.4177 -0.3886 -0.3432
H -2.5003 -1.3506 0.5322
H -2.4823 1.6137 1.7836
C 2.0893 -1.4507 0.2179

Structure: CP(C)n1nncc1B(O)O